**Isomers (computed, gas phase, 298.15 K)**

C10H17ClO (±0.2 kcal/mol)

| isomer | ΔH relative to the lowest isomer listed (kcal/mol) |
| --- | --- |
| C=C(CCl)CO/C=C\C(C)(C)C | 1.8 |
| C=C(CCl)CO/C=C/C(C)(C)C | 0.0 |

C6H9NO3 (±0.5 kcal/mol)

| isomer | ΔH relative to the lowest isomer listed (kcal/mol) |
| --- | --- |
| CC(=O)O/C=C/C=N/CO | 28.0 |
| O=C(O)C/C=C/C=N/CO | 20.8 |
| CC(=O)O/C=C\CC(N)=O | 0.0 |
| CC(=O)OC/C=C/C(N)=O | 0.0 |